Distorted molecules: calculated positions (Å), relaxed positions (Å), forces (eV/Å, ±0.009) and work on the way back, half of force times distance (eV); atoms in the order of the SMILES, hydrogens last

**C#CC[C@H]1CC[C@H]1C=O**

Positions:
C1 -0.542 -3.030 -1.387
C2 0.130 -2.215 -0.585
C3 0.760 -1.350 0.225
C4 -0.157 -0.233 0.698
C5 0.461 0.947 1.475
C6 -0.502 1.897 0.731
C7 -0.718 0.804 -0.333
C8 0.181 0.931 -1.527
O9 1.057 1.757 -1.637
H10 -1.066 -3.696 -2.025
H11 1.623 -0.929 -0.295
H12 1.149 -1.887 1.092
H13 -0.996 -0.658 1.248
H14 1.491 1.120 1.166
H15 0.409 0.911 2.560
H16 -0.087 2.834 0.369
H17 -1.412 2.083 1.297
H18 -1.733 0.607 -0.678
H19 0.019 0.182 -2.321

Relaxed positions:
C1 -0.542 -3.030 -1.387
C2 0.069 -2.289 -0.658
C3 0.760 -1.350 0.225
C4 -0.157 -0.233 0.698
C5 0.461 0.947 1.475
C6 -0.502 1.897 0.731
C7 -0.718 0.804 -0.333
C8 0.181 0.931 -1.527
O9 1.057 1.757 -1.637
H10 -1.066 -3.696 -2.025
H11 1.623 -0.929 -0.295
H12 1.149 -1.887 1.092
H13 -0.996 -0.658 1.248
H14 1.491 1.120 1.166
H15 0.409 0.911 2.560
H16 -0.087 2.834 0.369
H17 -1.412 2.083 1.297
H18 -1.733 0.607 -0.678
H19 0.019 0.182 -2.321

Forces:
C1 4.299 5.307 5.174
C2 -6.796 -8.709 -8.367
C3 2.218 2.918 2.763
C4 -0.002 0.296 0.219
C5 -0.001 0.036 -0.023
C6 0.027 0.000 0.013
C7 -0.011 -0.017 -0.025
C8 -0.030 -0.024 -0.008
O9 0.038 0.033 -0.002
H10 -0.021 -0.060 -0.045
H11 0.156 0.166 0.109
H12 0.139 0.122 0.190
H13 0.010 -0.036 -0.015
H14 -0.010 -0.007 0.003
H15 -0.001 -0.005 0.017
H16 -0.007 -0.015 0.004
H17 -0.007 0.000 -0.004
H18 0.001 -0.003 -0.003
H19 -0.002 -0.004 -0.001

Work:
C1 0.000
C2 0.835
C3 0.000
C4 0.000
C5 0.000
C6 0.000
C7 0.000
C8 0.000
O9 0.000
H10 0.000
H11 0.000
H12 0.000
H13 0.000
H14 0.000
H15 0.000
H16 0.000
H17 0.000
H18 0.000
H19 0.000

Sum of the work: 0.835 eV. Energy above the relaxed shape: 0.864 eV

**N#Cc1ccc(/C=C\C=N\Br)cc1**

Positions:
N1 -3.748 1.586 3.050
C2 -2.970 1.310 2.239
C3 -2.004 0.969 1.233
C4 -1.522 -0.273 1.044
C5 -0.628 -0.673 0.138
C6 -0.116 0.308 -0.718
C7 0.874 -0.002 -1.760
C8 1.942 -0.812 -1.645
C9 2.369 -1.455 -0.411
N10 3.330 -2.301 -0.486
Br11 3.808 -3.019 1.190
C12 -0.593 1.618 -0.601
C13 -1.521 1.954 0.369
H14 -1.958 -1.110 1.765
H15 -0.318 -1.702 0.022
H16 0.724 0.495 -2.710
H17 2.575 -0.985 -2.504
H18 1.892 -1.184 0.527
H19 -0.220 2.380 -1.272
H20 -1.876 2.970 0.463

Relaxed positions:
N1 -3.748 1.586 3.050
C2 -2.970 1.310 2.239
C3 -2.004 0.969 1.233
C4 -1.562 -0.349 1.109
C5 -0.628 -0.673 0.138
C6 -0.116 0.308 -0.718
C7 0.874 -0.002 -1.760
C8 1.942 -0.812 -1.645
C9 2.369 -1.455 -0.411
N10 3.330 -2.301 -0.486
Br11 3.808 -3.019 1.190
C12 -0.593 1.618 -0.601
C13 -1.521 1.954 0.369
H14 -1.958 -1.110 1.765
H15 -0.318 -1.702 0.022
H16 0.724 0.495 -2.710
H17 2.575 -0.985 -2.504
H18 1.892 -1.184 0.527
H19 -0.220 2.380 -1.272
H20 -1.876 2.970 0.463

Forces:
N1 0.024 0.019 -0.034
C2 0.079 -0.246 -0.020
C3 -0.172 2.327 -0.462
C4 -2.603 -4.709 4.271
C5 1.614 0.294 -1.911
C6 0.318 -0.036 -0.347
C7 -0.002 0.053 -0.005
C8 0.007 -0.020 0.013
C9 -0.007 0.015 -0.012
N10 0.003 -0.007 0.004
Br11 0.001 0.002 -0.005
C12 0.032 0.010 -0.037
C13 -0.128 0.447 0.007
H14 0.941 1.801 -1.556
H15 -0.134 0.021 0.145
H16 0.005 0.006 -0.023
H17 -0.003 0.001 0.005
H18 0.006 -0.002 0.000
H19 -0.007 -0.012 0.013
H20 0.025 0.037 -0.043

Work:
N1 0.000
C2 0.000
C3 0.000
C4 0.370
C5 0.000
C6 0.000
C7 0.000
C8 0.000
C9 0.000
N10 0.000
Br11 0.000
C12 0.000
C13 0.000
H14 0.000
H15 0.000
H16 0.000
H17 0.000
H18 0.000
H19 0.000
H20 0.000

Sum of the work: 0.370 eV. Energy above the relaxed shape: 0.388 eV